Computed reaction enthalpies from bond strengths (gas phase, 298.15 K, bond dissociation enthalpies in kJ/mol, ±2 kJ/mol)

CC(C)CCc1cccc(CN)c1 + S -> CS + CCCCc1cccc(CN)c1: ΔH 25.5 kJ/mol
  broken: C-C in CC(C)CCc1cccc(CN)c1 369.1, S-H in S 380.5
  formed: C-S in CS 311.1, C-H in CCCCc1cccc(CN)c1 413.0